Conformers, calculated (isolated molecules, atoms numbered as in the SMILES, hydrogens last, machine-learned potential, ±0.004 eV)

C=C[C@@H](OC(C)=N)[S@@](C)=O

{"conformer": "1", "shape": "C1-C2-C3-O4 5°; C2-C3-O4-C5 -148°; C3-O4-C5-C6 -180°; C2-C3-S8-C9 -57°", "delta_e_ev": 0.000}
{"conformer": "2", "shape": "C1-C2-C3-O4 129°; C2-C3-O4-C5 -132°; C3-O4-C5-C6 177°; C2-C3-S8-C9 -170°", "delta_e_ev": 0.047}
{"conformer": "3", "shape": "C1-C2-C3-O4 162°; C2-C3-O4-C5 -99°; C3-O4-C5-C6 -180°; C2-C3-S8-C9 -54°", "delta_e_ev": 0.059}
{"conformer": "4", "shape": "C1-C2-C3-O4 -3°; C2-C3-O4-C5 -129°; C3-O4-C5-C6 177°; C2-C3-S8-C9 -176°", "delta_e_ev": 0.065}
{"conformer": "5", "shape": "C1-C2-C3-O4 124°; C2-C3-O4-C5 -98°; C3-O4-C5-C6 -175°; C2-C3-S8-C9 66°", "delta_e_ev": 0.067}

Cn1nnnc1NS(=O)(=O)c1snc2c1CC[C@@H]1C[C@H](CN)[C@@H]1N2

{"conformer": "1", "shape": "N5-C6-N7-S8 106°; C6-N7-S8-O9 -161°; N7-S8-C11-S12 116°; C19-C20-C21-N22 68°; C20-C21-N22-H39 68°", "delta_e_ev": 0.000}
{"conformer": "2", "shape": "N5-C6-N7-S8 104°; C6-N7-S8-O9 -163°; N7-S8-C11-S12 117°; C19-C20-C21-N22 68°; C20-C21-N22-H39 -174°", "delta_e_ev": 0.000}
{"conformer": "3", "shape": "N5-C6-N7-S8 104°; C6-N7-S8-O9 -162°; N7-S8-C11-S12 117°; C19-C20-C21-N22 67°; C20-C21-N22-H39 58°", "delta_e_ev": 0.001}
{"conformer": "4", "shape": "N5-C6-N7-S8 105°; C6-N7-S8-O9 -163°; N7-S8-C11-S12 117°; C19-C20-C21-N22 -35°; C20-C21-N22-H39 -43°", "delta_e_ev": 0.044}
{"conformer": "5", "shape": "N5-C6-N7-S8 -104°; C6-N7-S8-O9 -66°; N7-S8-C11-S12 -104°; C19-C20-C21-N22 68°; C20-C21-N22-H39 56°", "delta_e_ev": 0.051}

Cn1nnnc1NS(=O)(=O)c1snc2c1CC[C@@H]1C[C@H](CN)[C@H]1N2

{"conformer": "1", "shape": "N5-C6-N7-S8 104°; C6-N7-S8-O9 64°; N7-S8-C11-S12 109°; C19-C20-C21-N22 -165°; C20-C21-N22-H39 73°", "delta_e_ev": 0.000}
{"conformer": "2", "shape": "N5-C6-N7-S8 -105°; C6-N7-S8-O9 161°; N7-S8-C11-S12 -109°; C19-C20-C21-N22 -159°; C20-C21-N22-H39 -161°", "delta_e_ev": 0.016}
{"conformer": "3", "shape": "N5-C6-N7-S8 104°; C6-N7-S8-O9 66°; N7-S8-C11-S12 109°; C19-C20-C21-N22 -160°; C20-C21-N22-H39 80°", "delta_e_ev": 0.058}
{"conformer": "4", "shape": "N5-C6-N7-S8 103°; C6-N7-S8-O9 65°; N7-S8-C11-S12 108°; C19-C20-C21-N22 69°; C20-C21-N22-H39 178°", "delta_e_ev": 0.087}
{"conformer": "5", "shape": "N5-C6-N7-S8 104°; C6-N7-S8-O9 65°; N7-S8-C11-S12 108°; C19-C20-C21-N22 67°; C20-C21-N22-H39 61°", "delta_e_ev": 0.089}

CNC[C@@H]1C[C@@H](C[C@@H](CC2CCCC2)OCC(F)F)CC[C@H]1NN

{"conformer": "1", "shape": "C1-N2-C3-C4 68°; N2-C3-C4-C5 -164°; C5-C6-C7-C8 -59°; C6-C7-C8-C9 -47°; C7-C8-C9-C10 -61°; C3 on C4 equatorial; C7 on C6 axial; N23 on C22 equatorial", "delta_e_ev": 0.000}
{"conformer": "2", "shape": "C1-N2-C3-C4 177°; N2-C3-C4-C5 -166°; C5-C6-C7-C8 -68°; C6-C7-C8-C9 -180°; C7-C8-C9-C10 -175°; C3 on C4 equatorial; C7 on C6 axial; N23 on C22 equatorial; hydrogen bond N23-H···N2 2.09 Å", "delta_e_ev": 0.087}
{"conformer": "3", "shape": "C1-N2-C3-C4 -175°; N2-C3-C4-C5 77°; C5-C6-C7-C8 -52°; C6-C7-C8-C9 -178°; C7-C8-C9-C10 45°", "delta_e_ev": 0.104}
{"conformer": "4", "shape": "C1-N2-C3-C4 -179°; N2-C3-C4-C5 65°; C5-C6-C7-C8 -59°; C6-C7-C8-C9 -47°; C7-C8-C9-C10 -171°; C3 on C4 equatorial; C7 on C6 axial; N23 on C22 equatorial", "delta_e_ev": 0.110}
{"conformer": "5", "shape": "C1-N2-C3-C4 61°; N2-C3-C4-C5 -161°; C5-C6-C7-C8 -62°; C6-C7-C8-C9 177°; C7-C8-C9-C10 -96°; C3 on C4 equatorial; C7 on C6 axial; N23 on C22 equatorial", "delta_e_ev": 0.139}

CNC[C@@H]1C[C@H](C[C@@H](CC2CCCC2)OCC(F)F)CC[C@@H]1NN

{"conformer": "1", "shape": "C1-N2-C3-C4 81°; N2-C3-C4-C5 -174°; C5-C6-C7-C8 64°; C6-C7-C8-C9 72°; C7-C8-C9-C10 -169°; C3 on C4 equatorial; C7 on C6 equatorial; N23 on C22 axial", "delta_e_ev": 0.000}
{"conformer": "2", "shape": "C1-N2-C3-C4 -177°; N2-C3-C4-C5 50°; C5-C6-C7-C8 -49°; C6-C7-C8-C9 173°; C7-C8-C9-C10 55°; C3 on C4 equatorial; C7 on C6 equatorial; N23 on C22 axial; hydrogen bond N24-H···N2 2.09 Å", "delta_e_ev": 0.033}
{"conformer": "3", "shape": "C1-N2-C3-C4 178°; N2-C3-C4-C5 52°; C5-C6-C7-C8 60°; C6-C7-C8-C9 61°; C7-C8-C9-C10 -93°; C3 on C4 equatorial; C7 on C6 equatorial; N23 on C22 axial", "delta_e_ev": 0.057}
{"conformer": "4", "shape": "C1-N2-C3-C4 -176°; N2-C3-C4-C5 49°; C5-C6-C7-C8 171°; C6-C7-C8-C9 -180°; C7-C8-C9-C10 -170°; C3 on C4 equatorial; C7 on C6 equatorial; N23 on C22 axial; hydrogen bond N24-H···N2 2.03 Å", "delta_e_ev": 0.081}